# Bonds broken and formed, computed (isolated molecules, 298.15 K, bond dissociation enthalpies in kcal/mol, from a machine-learned potential, ±0.6 kcal/mol)

CC(=O)N1CC2CCCCC2O1 + F → CC(=O)F + C1CCC2ONCC2C1; broken C-N in CC(=O)N1CC2CCCCC2O1 72.1, F-H in F 136.3; formed C-F in CC(=O)F 121.7, N-H in C1CCC2ONCC2C1 77.2; ΔH 208.4 - 198.9 = 9.5 kcal/mol